# Calculated conformers (isolated molecules, atoms numbered as in the SMILES, hydrogens last, machine-learned potential, ±0.004 eV)

## CC(=O)C[C@H]1[C@H]2CCC[C@H]21

conformer: shape | relative energy (eV)
1: C1-C2-C4-C5 -51°; C2-C4-C5-C6 -122° | 0.000
2: C1-C2-C4-C5 173°; C2-C4-C5-C6 -151° | 0.031
3: C1-C2-C4-C5 177°; C2-C4-C5-C6 -164° | 0.032
4: C1-C2-C4-C5 -71°; C2-C4-C5-C6 94° | 0.079

## CC(=O)C[C@@H]1[C@H]2CCC[C@H]21

1: C1-C2-C4-C5 173°; C2-C4-C5-C6 -88° | 0.000
2: C1-C2-C4-C5 -61°; C2-C4-C5-C6 159° | 0.010
3: C1-C2-C4-C5 -99°; C2-C4-C5-C6 23° | 0.074
4: C1-C2-C4-C5 173°; C2-C4-C5-C6 -87° | 0.144
5: C1-C2-C4-C5 -55°; C2-C4-C5-C6 -74° | 0.154

## CC(=O)N[C@H]1[C@H]2CCC[C@H]21

1: C1-C2-N4-C5 -174°; C2-N4-C5-C6 -148° | 0.000
2: C1-C2-N4-C5 0°; C2-N4-C5-C6 -149° | 0.012
3: C1-C2-N4-C5 -174°; C2-N4-C5-C6 -149° | 0.078
4: C1-C2-N4-C5 7°; C2-N4-C5-C6 -152° | 0.095
5: C1-C2-N4-C5 -2°; C2-N4-C5-C6 80° | 0.098

## CC(=O)N[C@@H]1[C@H]2CCC[C@H]21

1: C1-C2-N4-C5 174°; C2-N4-C5-C6 147° | 0.000
2: C1-C2-N4-C5 -9°; C2-N4-C5-C6 149° | 0.024
3: C1-C2-N4-C5 174°; C2-N4-C5-C6 149° | 0.129
4: C1-C2-N4-C5 10°; C2-N4-C5-C6 -80° | 0.149

## CC(=O)O[C@@H]1[C@H]2CCC[C@H]21

1: C1-C2-O4-C5 -179°; C2-O4-C5-C6 161° | 0.000
2: C1-C2-O4-C5 -178°; C2-O4-C5-C6 161° | 0.119
3: C1-C2-O4-C5 -4°; C2-O4-C5-C6 -85° | 0.228
4: C1-C2-O4-C5 -180°; C2-O4-C5-C6 39° | 0.276
5: C1-C2-O4-C5 -5°; C2-O4-C5-C6 -84° | 0.345

## CC(C)[C@H]1[C@H]2CCC[C@H]21

1: C1-C2-C4-C5 81° | 0.000
2: C1-C2-C4-C5 -155° | 0.033
3: C1-C2-C4-C5 -107° | 0.269